## Computed acidities (gas phase, 298.15 K, ±0.03 eV)

### CC(=CCNCCCc1nnc[nH]1)c1nnc[nH]1

ion formed	atom	deprotonation enthalpy (eV)
CC(=CCNCCCc1nnc[n-]1)c1nnc[nH]1	N	13.845
CC(=CCNCCCc1nnc[nH]1)c1nnc[n-]1	N	13.924

### CC(=Cc1ccc2nc(S)nnc2n1)CN

ion formed	atom	deprotonation enthalpy (eV)
CC(=Cc1ccc2nc([S-])nnc2n1)CN	S	14.149
CC(=Cc1ccc2nc(S)nnc2n1)C[NH-]	N	16.207

### CC(=Cc1cocc1[N+](=O)[O-])c1ccc(NO)nn1

ion formed	atom	deprotonation enthalpy (eV)
CC(=Cc1cocc1[N+](=O)[O-])c1ccc([N-]O)nn1	N	14.440
CC(=Cc1cocc1[N+](=O)[O-])c1ccc(N[O-])nn1	O	14.780